Relaxed molecules: calculated positions (Å); atoms in the order of the SMILES, hydrogens last

CC#CCC(=O)c1ccc(N)cc1

{"atoms": ["C", "C", "C", "C", "C", "O", "C", "C", "C", "C", "N", "C", "C", "H", "H", "H", "H", "H", "H", "H", "H", "H", "H", "H"],
 "positions": [[-3.01, -1.13, 2.76], [-1.58, -1.24, 2.48], [-0.4, -1.33, 2.24], [1.03, -1.4, 1.95], [1.57, -0.1, 1.35], [2.36, 0.57, 1.99], [1.11, 0.3, 0.0], [1.61, 1.48, -0.55], [1.24, 1.9, -1.81], [0.35, 1.12, -2.57], [-0.07, 1.56, -3.82], [-0.15, -0.06, -2.03], [0.23, -0.47, -0.76], [-3.17, -0.81, 3.79], [-3.47, -0.39, 2.1], [-3.51, -2.08, 2.61], [1.6, -1.58, 2.87], [1.23, -2.23, 1.26], [2.3, 2.07, 0.04], [1.63, 2.82, -2.22], [-0.42, 0.85, -4.43], [0.55, 2.2, -4.28], [-0.85, -0.66, -2.61], [-0.19, -1.38, -0.36]]}

CSCN(C=O)Cc1ccc(C(F)(F)F)cc1

{"atoms": ["C", "S", "C", "N", "C", "O", "C", "C", "C", "C", "C", "C", "F", "F", "F", "C", "C", "H", "H", "H", "H", "H", "H", "H", "H", "H", "H", "H", "H"],
 "positions": [[2.45, 3.51, 1.75], [0.79, 2.85, 2.02], [0.49, 2.19, 0.36], [1.38, 1.12, -0.02], [2.28, 1.28, -1.03], [3.02, 0.41, -1.44], [1.26, -0.16, 0.66], [0.05, -0.92, 0.19], [-1.07, -1.05, 1.0], [-2.2, -1.73, 0.55], [-2.19, -2.29, -0.73], [-3.43, -2.97, -1.24], [-4.11, -3.57, -0.26], [-3.15, -3.89, -2.16], [-4.27, -2.09, -1.81], [-1.08, -2.16, -1.55], [0.04, -1.48, -1.09], [3.13, 2.71, 1.45], [2.43, 4.29, 0.99], [2.78, 3.93, 2.69], [0.58, 3.0, -0.37], [-0.54, 1.85, 0.36], [2.27, 2.3, -1.44], [2.17, -0.71, 0.45], [1.2, 0.04, 1.73], [-1.07, -0.63, 2.0], [-3.07, -1.84, 1.18], [-1.08, -2.61, -2.53], [0.92, -1.38, -1.72]]}

CC(=O)Nc1cccc(/C=C\C2CC2)c1

{"atoms": ["C", "C", "O", "N", "C", "C", "C", "C", "C", "C", "C", "C", "C", "C", "C", "H", "H", "H", "H", "H", "H", "H", "H", "H", "H", "H", "H", "H", "H", "H"],
 "positions": [[5.34, 0.33, 1.29], [3.97, -0.06, 0.8], [3.81, -0.95, -0.02], [2.94, 0.64, 1.38], [1.55, 0.47, 1.21], [0.72, 1.24, 2.03], [-0.65, 1.12, 1.93], [-1.22, 0.24, 1.01], [-0.4, -0.52, 0.17], [-0.94, -1.47, -0.81], [-2.04, -1.31, -1.57], [-2.9, -0.12, -1.65], [-3.75, 0.06, -2.88], [-4.4, -0.31, -1.59], [1.0, -0.41, 0.29], [6.03, 0.28, 0.46], [5.66, -0.39, 2.04], [5.37, 1.33, 1.73], [3.21, 1.33, 2.05], [1.16, 1.92, 2.75], [-1.29, 1.7, 2.58], [-2.29, 0.12, 0.96], [-0.37, -2.38, -0.94], [-2.31, -2.13, -2.23], [-2.52, 0.78, -1.2], [-3.88, 1.07, -3.25], [-3.67, -0.7, -3.65], [-4.76, -1.33, -1.48], [-4.98, 0.44, -1.08], [1.64, -1.0, -0.33]]}

C10=C11 Z: C9 and C12 on the same side

C=C(CN)CO/C=C/CN

{"atoms": ["C", "C", "C", "N", "C", "O", "C", "C", "C", "N", "H", "H", "H", "H", "H", "H", "H", "H", "H", "H", "H", "H", "H", "H"],
 "positions": [[-0.5, -3.33, 0.17], [-0.72, -2.06, 0.52], [-1.75, -1.69, 1.55], [-1.1, -1.04, 2.69], [0.07, -0.94, -0.07], [-0.84, -0.06, -0.72], [-0.3, 1.06, -1.25], [0.98, 1.43, -1.26], [1.41, 2.73, -1.88], [1.91, 3.74, -0.93], [-1.05, -4.14, 0.62], [0.24, -3.58, -0.58], [-2.33, -2.58, 1.81], [-2.44, -0.96, 1.11], [-0.59, -1.73, 3.23], [-1.79, -0.63, 3.3], [0.8, -1.31, -0.79], [0.59, -0.39, 0.72], [-1.06, 1.67, -1.72], [1.75, 0.83, -0.79], [0.57, 3.17, -2.42], [2.2, 2.56, -2.61], [2.75, 3.4, -0.49], [1.23, 3.86, -0.19]]}

C7=C8 E: O6 and C9 on opposite sides

Cc1cccc(/C=C/CCO)c1

{"atoms": ["C", "C", "C", "C", "C", "C", "C", "C", "C", "C", "O", "C", "H", "H", "H", "H", "H", "H", "H", "H", "H", "H", "H", "H", "H", "H"],
 "positions": [[0.06, 3.41, 1.8], [-0.22, 1.94, 1.85], [-0.89, 1.38, 2.95], [-1.12, 0.02, 3.01], [-0.69, -0.81, 1.98], [-0.04, -0.28, 0.87], [0.37, -1.19, -0.21], [0.84, -0.85, -1.42], [1.19, -1.83, -2.48], [0.16, -1.81, -3.6], [-1.12, -2.22, -3.15], [0.19, 1.1, 0.82], [0.3, 3.74, 0.79], [-0.79, 3.99, 2.15], [0.91, 3.66, 2.44], [-1.22, 2.03, 3.75], [-1.63, -0.4, 3.87], [-0.88, -1.88, 2.03], [0.27, -2.25, 0.01], [0.93, 0.2, -1.68], [2.17, -1.6, -2.91], [1.24, -2.84, -2.07], [0.44, -2.51, -4.39], [0.11, -0.81, -4.05], [-1.32, -1.71, -2.36], [0.71, 1.53, -0.02]]}

C7=C8 E: C6 and C9 on opposite sides

CC#CC(=O)/C=C\[C@@H](O)CF

{"atoms": ["C", "C", "C", "C", "O", "C", "C", "C", "O", "C", "F", "H", "H", "H", "H", "H", "H", "H", "H", "H"],
 "positions": [[2.58, 2.33, -3.32], [1.84, 1.75, -2.2], [1.25, 1.29, -1.26], [0.52, 0.72, -0.14], [0.87, 0.93, 1.01], [-0.65, -0.1, -0.5], [-1.28, -0.93, 0.34], [-0.94, -1.14, 1.8], [-1.17, 0.0, 2.59], [-1.82, -2.22, 2.4], [-1.67, -3.39, 1.68], [3.65, 2.2, -3.17], [2.29, 1.87, -4.26], [2.37, 3.4, -3.38], [-0.97, -0.04, -1.53], [-2.1, -1.51, -0.05], [0.11, -1.46, 1.87], [-0.49, 0.63, 2.33], [-2.86, -1.92, 2.36], [-1.52, -2.41, 3.43]]}

C8 [C@@H]: H17, O9, C10 clockwise seen from C7
C6=C7 Z: C4 and C8 on the same side

FC(F)(F)Oc1cnn[nH]1

{"atoms": ["F", "C", "F", "F", "O", "C", "C", "N", "N", "N", "H", "H"],
 "positions": [[-0.53, -0.8, -2.92], [0.14, -0.48, -1.83], [0.97, -1.47, -1.53], [0.86, 0.6, -2.07], [-0.78, -0.28, -0.85], [-0.3, 0.08, 0.37], [0.93, 0.3, 0.93], [0.72, 0.64, 2.23], [-0.55, 0.65, 2.49], [-1.19, 0.3, 1.35], [1.91, 0.23, 0.5], [-2.19, 0.24, 1.32]]}

Cc1ccc(C(=O)N=[N+]=[N-])cc1

{"atoms": ["C", "C", "C", "C", "C", "C", "O", "N", "N", "N", "C", "C", "H", "H", "H", "H", "H", "H", "H"],
 "positions": [[-2.46, 1.38, -1.73], [-1.39, 0.75, -0.9], [-0.2, 0.29, -1.49], [0.81, -0.27, -0.72], [0.65, -0.39, 0.66], [1.69, -0.98, 1.53], [1.59, -1.09, 2.72], [2.83, -1.41, 0.79], [3.7, -1.91, 1.55], [4.53, -2.37, 2.15], [-0.53, 0.06, 1.26], [-1.53, 0.62, 0.48], [-2.31, 2.46, -1.79], [-2.47, 0.98, -2.74], [-3.45, 1.21, -1.29], [-0.08, 0.38, -2.56], [1.72, -0.62, -1.19], [-0.64, -0.05, 2.33], [-2.45, 0.96, 0.95]]}